**Conformers of COc1ccc(-c2ncccc2C(=O)O)cc1 (calculated, gas phase, atoms numbered as in the SMILES, hydrogens last, ±0.1 kcal/mol)**

conformer: shape, ΔE (kcal/mol)
1: C1-O2-C3-C4 0°; C5-C6-C7-N8 -39°; C11-C12-C13-O14 -40°; C12-C13-O15-H26 -179°, 0.00
2: C1-O2-C3-C4 0°; C5-C6-C7-N8 137°; C11-C12-C13-O14 -40°; C12-C13-O15-H26 -179°, 0.05
3: C1-O2-C3-C4 0°; C5-C6-C7-N8 -136°; C11-C12-C13-O14 -140°; C12-C13-O15-H26 -176°, 0.61
4: C1-O2-C3-C4 1°; C5-C6-C7-N8 136°; C11-C12-C13-O14 -31°; C12-C13-O15-H26 10°, 1.65